A relaxed molecule, computed positions (Å). Atoms in no particular order

30
C13H15NO
C -2.145 -2.268 -0.873
O 1.452 3.909 -0.709
C 2.477 4.103 -1.665
C 1.255 0.233 -0.648
H -0.663 -0.940 2.767
N -0.674 -4.317 -1.577
H 0.490 -2.279 2.594
H 0.408 -2.068 0.139
H -2.061 -1.500 -1.644
H 1.712 -0.632 -1.113
C -1.695 -1.710 0.470
C 1.691 1.506 -1.019
H -1.259 -3.629 1.414
C -0.313 1.187 0.879
C -0.357 -1.774 2.136
H 2.608 5.177 -1.748
H 3.413 3.645 -1.339
H -0.334 3.337 0.973
C -1.337 -3.416 -1.284
C 1.112 2.623 -0.428
C -1.572 -2.626 1.704
C 0.104 2.457 0.525
H -2.319 -0.847 0.709
H 2.471 1.604 -1.757
H 2.192 3.695 -2.635
H -1.092 1.082 1.624
C 0.256 0.046 0.299
C -0.206 -1.329 0.661
H -2.424 -2.690 2.376
H -3.189 -2.581 -0.832

Bonds of each atom but hydrogen, with their lengths:
C1: H9 1.091, C11 1.522, C19 1.463, H30 1.091
O2: C3 1.415, C20 1.360
C3: O2 1.415, H16 1.085, H17 1.092, H25 1.090
C4: H10 1.083, C12 1.396, C27 1.389
N6: C19 1.156
C11: C1 1.522, C21 1.542, H23 1.091, C28 1.549
C12: C4 1.396, C20 1.390, H24 1.078
C14: C22 1.383, H26 1.083, C27 1.401
C15: H5 1.090, H7 1.087, C21 1.546, C28 1.548
C19: C1 1.463, N6 1.156
C20: O2 1.360, C12 1.390, C22 1.397
C21: C11 1.542, H13 1.090, C15 1.546, H29 1.087
C22: C14 1.383, H18 1.080, C20 1.397
C27: C4 1.389, C14 1.401, C28 1.495
C28: H8 1.093, C11 1.549, C15 1.548, C27 1.495

Triple bond: N6#C19
Aromatic bonds: C4:C12, C4:C27, C12:C20, C14:C22, C14:C27, C20:C22

SMILES: COc1ccc([C@H]2CC[C@@H]2CC#N)cc1

Atoms in the order of the SMILES: C3, O2, C20, C12, C4, C27, C28, C15, C21, C11, C1, C19, N6, C14, C22